Molecules relaxed and distorted, calculated positions (Å). Atoms in the order of the SMILES, hydrogens last

# CS[C@@H]1C[C@@H]1/C=C/C1CC1

2.08 eV higher:
Positions:
C1 -1.58 -2.09 -1.89
S2 -2.10 -2.51 -0.14
C3 -0.53 -2.70 0.61
C4 -0.42 -2.22 2.00
C5 0.29 -1.45 0.96
C6 -0.05 -0.10 0.58
C7 0.71 0.94 0.25
C8 0.28 2.36 -0.06
C9 1.03 2.94 -1.12
C10 1.11 3.44 0.32
H11 -0.93 -1.14 -1.88
H12 -0.97 -2.86 -2.25
H13 -2.33 -1.94 -2.50
H14 0.04 -3.59 0.26
H15 -1.29 -1.73 2.45
H16 0.15 -2.83 2.64
H17 1.37 -1.64 0.85
H18 -1.15 0.19 0.68
H19 1.72 0.70 0.18
H20 -0.80 2.53 -0.05
H21 0.49 3.66 -1.85
H22 1.82 2.59 -1.59
H23 2.18 3.25 0.78
H24 0.69 4.24 0.61

Relaxed:
Positions:
C1 -1.52 -2.09 -1.87
S2 -2.08 -2.49 -0.21
C3 -0.50 -2.65 0.59
C4 -0.39 -2.22 2.02
C5 0.33 -1.43 0.96
C6 -0.12 -0.07 0.62
C7 0.71 0.91 0.26
C8 0.28 2.28 -0.08
C9 1.04 3.04 -1.14
C10 1.17 3.44 0.29
H11 -0.94 -1.17 -1.87
H12 -0.91 -2.90 -2.28
H13 -2.40 -1.97 -2.49
H14 0.06 -3.53 0.30
H15 -1.27 -1.76 2.46
H16 0.19 -2.84 2.69
H17 1.40 -1.59 0.89
H18 -1.19 0.12 0.68
H19 1.78 0.71 0.20
H20 -0.78 2.46 -0.03
H21 0.48 3.68 -1.80
H22 1.87 2.53 -1.61
H23 2.10 3.20 0.80
H24 0.70 4.35 0.62

# C=C(C)[C@@H](Cl)Cc1ccc(C)cc1

5.60 eV higher:
Positions:
C1 -1.55 -0.95 -2.26
C2 -1.27 0.63 -1.95
C3 -2.28 1.52 -1.84
C4 0.10 1.04 -2.13
Cl5 0.21 2.24 -3.50
C6 0.62 1.68 -0.68
C7 0.78 0.75 0.25
C8 1.76 -0.18 0.24
C9 1.91 -1.28 1.25
C10 1.07 -1.42 2.24
C11 1.06 -2.47 3.28
C12 -0.01 -0.49 2.07
C13 -0.29 0.49 1.16
H14 -2.50 -1.14 -2.11
H15 -0.68 -1.41 -2.50
H16 -2.36 2.29 -2.54
H17 -2.27 1.94 -0.79
H18 -3.37 1.04 -1.72
H19 0.77 0.25 -2.43
H20 -0.13 2.58 -0.64
H21 1.49 2.06 -1.05
H22 2.54 -0.10 -0.35
H23 2.83 -1.85 1.21
H24 1.61 -3.25 2.95
H25 0.06 -2.73 3.62
H26 1.65 -1.99 4.15
H27 -0.88 -0.53 2.99
H28 -1.04 1.19 1.33

Relaxed:
Positions:
C1 -1.51 -0.77 -2.24
C2 -1.30 0.54 -2.05
C3 -2.40 1.50 -1.72
C4 0.10 1.07 -2.14
Cl5 0.19 2.32 -3.45
C6 0.62 1.70 -0.85
C7 0.75 0.66 0.23
C8 1.84 -0.21 0.25
C9 1.95 -1.20 1.21
C10 0.98 -1.35 2.20
C11 1.12 -2.40 3.27
C12 -0.11 -0.48 2.18
C13 -0.22 0.51 1.22
H14 -2.50 -1.19 -2.16
H15 -0.70 -1.44 -2.48
H16 -2.42 2.32 -2.44
H17 -2.27 1.93 -0.73
H18 -3.37 0.99 -1.75
H19 0.77 0.28 -2.46
H20 -0.04 2.50 -0.54
H21 1.60 2.14 -1.06
H22 2.61 -0.11 -0.50
H23 2.81 -1.86 1.21
H24 1.65 -3.27 2.89
H25 0.14 -2.73 3.63
H26 1.67 -2.01 4.12
H27 -0.88 -0.58 2.94
H28 -1.08 1.17 1.23

# CS(=O)(=O)C[SiH2]c1ccc(C#N)cc1

Relaxed:
Positions:
C1 -2.33 -1.89 2.75
S2 -1.49 -2.18 1.22
O3 -2.07 -1.31 0.23
O4 -1.46 -3.59 0.99
C5 0.16 -1.63 1.50
Si6 1.10 -1.49 -0.15
C7 0.94 0.23 -0.85
C8 2.03 1.11 -0.77
C9 1.94 2.40 -1.27
C10 0.76 2.83 -1.87
C11 0.66 4.17 -2.38
N12 0.59 5.25 -2.79
C13 -0.33 1.97 -1.97
C14 -0.24 0.68 -1.46
H15 -2.32 -0.83 2.97
H16 -1.86 -2.47 3.53
H17 -3.35 -2.23 2.59
H18 0.64 -2.33 2.17
H19 0.12 -0.64 1.97
H20 2.52 -1.72 0.16
H21 0.59 -2.51 -1.07
H22 2.95 0.79 -0.32
H23 2.78 3.08 -1.20
H24 -1.25 2.31 -2.44
H25 -1.09 0.02 -1.52

0.95 eV higher:
Positions:
C1 -2.34 -1.91 2.76
S2 -1.54 -2.13 1.16
O3 -2.06 -1.29 0.24
O4 -1.44 -3.58 1.00
C5 0.17 -1.64 1.47
Si6 1.11 -1.51 -0.14
C7 0.92 0.22 -0.81
C8 2.02 1.15 -0.78
C9 1.94 2.40 -1.26
C10 0.75 2.83 -1.89
C11 0.67 4.15 -2.41
N12 0.59 5.27 -2.82
C13 -0.29 1.93 -1.95
C14 -0.24 0.70 -1.48
H15 -2.31 -0.85 2.99
H16 -1.86 -2.49 3.55
H17 -3.35 -2.23 2.59
H18 0.63 -2.33 2.19
H19 0.09 -0.65 1.95
H20 2.51 -1.70 0.15
H21 0.57 -2.53 -1.11
H22 2.97 0.74 -0.33
H23 2.82 3.08 -1.18
H24 -1.25 2.33 -2.45
H25 -1.12 0.02 -1.55

# C=C(/C=C/OC)NC(C)=O

9.18 eV higher:
Positions:
C1 1.89 -1.58 0.12
C2 0.82 -0.70 0.09
C3 0.79 0.81 0.31
C4 0.00 1.58 -0.07
O5 -0.06 3.03 0.14
C6 1.11 3.65 0.06
N7 -0.52 -1.04 -0.14
C8 -1.03 -2.37 -0.04
C9 -2.55 -2.67 -0.41
O10 -0.26 -3.41 0.61
H11 1.78 -2.44 0.34
H12 2.77 -0.82 0.43
H13 2.02 1.25 0.01
H14 -1.22 1.39 0.09
H15 1.12 4.81 0.39
H16 1.89 3.21 0.96
H17 1.91 3.30 -0.92
H18 -1.34 -0.41 -0.47
H19 -3.08 -2.49 0.37
H20 -2.62 -3.64 -0.63
H21 -2.66 -1.85 -1.36

Relaxed:
Positions:
C1 1.83 -1.40 0.26
C2 0.76 -0.62 0.05
C3 0.87 0.84 0.08
C4 -0.17 1.68 0.20
O5 -0.13 3.03 0.23
C6 1.16 3.62 0.14
N7 -0.54 -1.11 -0.22
C8 -1.00 -2.39 -0.04
C9 -2.46 -2.56 -0.41
O10 -0.33 -3.30 0.40
H11 1.77 -2.47 0.25
H12 2.77 -0.91 0.47
H13 1.88 1.22 0.04
H14 -1.19 1.34 0.30
H15 1.00 4.69 0.17
H16 1.79 3.31 0.97
H17 1.64 3.35 -0.80
H18 -1.17 -0.47 -0.65
H19 -3.07 -2.34 0.47
H20 -2.62 -3.60 -0.69
H21 -2.77 -1.91 -1.22

# CN(/C=C/[SiH3])CB(O)O

Relaxed:
Positions:
C1 -0.08 -0.91 -2.36
N2 -0.28 -0.43 -1.00
C3 0.80 -0.57 -0.15
C4 1.12 0.20 0.91
Si5 2.55 -0.22 1.99
C6 -1.06 0.79 -0.87
B7 -1.97 0.79 0.43
O8 -2.28 -0.37 1.07
O9 -2.49 1.96 0.87
H10 0.49 -0.19 -2.96
H11 -1.04 -1.07 -2.83
H12 0.47 -1.85 -2.34
H13 1.42 -1.44 -0.39
H14 0.51 1.08 1.12
H15 3.51 0.90 2.07
H16 2.13 -0.53 3.37
H17 3.22 -1.40 1.42
H18 -0.43 1.68 -0.92
H19 -1.74 0.84 -1.73
H20 -1.80 -1.11 0.68
H21 -3.05 1.85 1.63

0.30 eV higher:
Positions:
C1 -0.09 -0.90 -2.38
N2 -0.29 -0.42 -1.01
C3 0.79 -0.59 -0.15
C4 1.10 0.18 0.94
Si5 2.54 -0.22 2.00
C6 -1.09 0.77 -0.86
B7 -1.99 0.77 0.47
O8 -2.31 -0.36 1.09
O9 -2.50 1.97 0.90
H10 0.48 -0.19 -2.94
H11 -1.04 -1.06 -2.86
H12 0.47 -1.86 -2.32
H13 1.40 -1.45 -0.41
H14 0.53 1.08 1.12
H15 3.54 0.89 2.06
H16 2.14 -0.54 3.37
H17 3.23 -1.38 1.42
H18 -0.44 1.68 -0.93
H19 -1.75 0.83 -1.72
H20 -1.81 -1.12 0.69
H21 -3.03 1.84 1.59

# COC(=O)C(=N)CC(C)C

0.16 eV higher:
Positions:
C1 -0.25 -2.21 -2.54
O2 -0.52 -1.31 -1.46
C3 -0.51 -1.89 -0.25
O4 -0.29 -3.06 -0.07
C5 -0.81 -0.91 0.87
N6 -0.95 -1.36 2.05
C7 -0.89 0.55 0.56
C8 0.48 1.19 0.33
C9 1.32 1.18 1.60
C10 0.31 2.62 -0.18
H11 -0.98 -3.02 -2.55
H12 -0.34 -1.61 -3.44
H13 0.75 -2.63 -2.45
H14 -0.82 -2.37 2.03
H15 -1.38 1.04 1.41
H16 -1.51 0.70 -0.33
H17 1.00 0.62 -0.44
H18 0.84 1.78 2.38
H19 1.44 0.17 1.99
H20 2.31 1.59 1.41
H21 -0.25 2.64 -1.12
H22 1.27 3.09 -0.35
H23 -0.29 3.28 0.62

Relaxed:
Positions:
C1 -0.25 -2.21 -2.54
O2 -0.52 -1.31 -1.46
C3 -0.51 -1.89 -0.25
O4 -0.29 -3.06 -0.07
C5 -0.81 -0.91 0.87
N6 -0.95 -1.36 2.05
C7 -0.89 0.55 0.56
C8 0.48 1.19 0.33
C9 1.32 1.18 1.60
C10 0.31 2.62 -0.18
H11 -0.98 -3.02 -2.55
H12 -0.34 -1.61 -3.44
H13 0.75 -2.63 -2.45
H14 -0.82 -2.37 2.03
H15 -1.38 1.04 1.41
H16 -1.51 0.70 -0.33
H17 1.00 0.62 -0.44
H18 0.84 1.78 2.38
H19 1.44 0.17 1.99
H20 2.31 1.59 1.41
H21 -0.25 2.64 -1.12
H22 1.27 3.09 -0.35
H23 -0.24 3.22 0.55